Bond lengths and angles (computed, gas phase, atoms numbered as in the SMILES, hydrogens last):

**CNc1nc(C=O)nnc1N**

bond: length (Å)
- C1-N2: 1.454
- N2-C3: 1.357
- C3:N4: 1.311
- N4:C5: 1.349
- C5-C6: 1.493
- C6=O7: 1.205
- C5:N8: 1.316
- N8:N9: 1.352
- N9:C10: 1.308
- C10-N11: 1.383
- C10:C3: 1.434

angle: value (degrees)
- C1-N2-C3: 119.3
- N2-C3-N4: 120.5
- N2-C3-C10: 119.6
- N4-C3-C10: 119.9
- C3-N4-C5: 114.7
- N4-C5-C6: 118.5
- N4-C5-N8: 127.6
- C6-C5-N8: 113.9
- C5-C6-O7: 123.9
- C5-N8-N9: 117.8
- N8-N9-C10: 118.5
- N9-C10-N11: 118.9
- N9-C10-C3: 121.5
- N11-C10-C3: 119.5

**CNc1nc(Cc2ccc([N+](=O)[O-])c3n[nH]nc23)c[nH]1**

bond: length (Å)
- C1-N2: 1.456
- N2-C3: 1.381
- C3:N4: 1.309
- N4:C5: 1.388
- C5-C6: 1.494
- C6-C7: 1.502
- C7:C8: 1.373
- C8:C9: 1.417
- C9:C10: 1.369
- C10-N11: 1.457
- N11=O12: 1.225
- N11-O13: 1.221
- C10:C14: 1.416
- C14:N15: 1.349
- N15:N16: 1.319
- N16:N17: 1.316
- N17:C18: 1.349
- C5:C19: 1.359
- C19:N20: 1.389
- N20:C3: 1.361
- C18:C7: 1.416
- C18:C14: 1.418

angle: value (degrees)
- C1-N2-C3: 115.4
- N2-C3-N4: 125.9
- N2-C3-N20: 121.9
- N4-C3-N20: 112.2
- C3-N4-C5: 105.1
- N4-C5-C6: 120.3
- N4-C5-C19: 110.6
- C6-C5-C19: 129.0
- C5-C6-C7: 110.7
- C6-C7-C8: 123.1
- C6-C7-C18: 120.9
- C8-C7-C18: 115.9
- C7-C8-C9: 122.2
- C8-C9-C10: 121.6

**CNc1nc(Cl)[nH]c1OCn1cnnn1**

bond: length (Å)
- C1-N2: 1.465
- N2-C3: 1.402
- C3:N4: 1.380
- N4:C5: 1.304
- C5-Cl6: 1.700
- C5:N7: 1.354
- N7:C8: 1.379
- C8-O9: 1.357
- O9-C10: 1.418
- C10-N11: 1.435
- N11:C12: 1.345
- C12:N13: 1.309
- N13:N14: 1.366
- N14:N15: 1.285
- C8:C3: 1.366
- N15:N11: 1.350

angle: value (degrees)
- C1-N2-C3: 114.2
- N2-C3-N4: 122.6
- N2-C3-C8: 127.6
- N4-C3-C8: 109.8
- C3-N4-C5: 105.1
- N4-C5-Cl6: 125.9
- N4-C5-N7: 113.0
- Cl6-C5-N7: 121.1
- C5-N7-C8: 105.9
- N7-C8-O9: 120.4
- N7-C8-C3: 106.1
- O9-C8-C3: 133.4
- C8-O9-C10: 112.8
- O9-C10-N11: 111.7

**CNc1nc(Cl)c(C(=O)c2cc(F)ncn2)c(Cl)n1**

bond: length (Å)
- C1-N2: 1.446
- N2-C3: 1.341
- C3:N4: 1.350
- N4:C5: 1.308
- C5-Cl6: 1.725
- C5:C7: 1.396
- C7-C8: 1.493
- C8=O9: 1.209
- C8-C10: 1.505
- C10:C11: 1.384
- C11:C12: 1.386
- C12-F13: 1.323
- C12:N14: 1.310
- N14:C15: 1.338
- C15:N16: 1.326
- C7:C17: 1.390
- C17-Cl18: 1.722
- C17:N19: 1.317
- N19:C3: 1.342
- N16:C10: 1.339

angle: value (degrees)
- C1-N2-C3: 123.0
- N2-C3-N4: 116.4
- N2-C3-N19: 117.5
- N4-C3-N19: 126.1
- C3-N4-C5: 115.3
- N4-C5-Cl6: 116.5
- N4-C5-C7: 124.9
- Cl6-C5-C7: 118.6
- C5-C7-C8: 123.2
- C5-C7-C17: 113.6
- C8-C7-C17: 123.3
- C7-C8-O9: 122.3
- C7-C8-C10: 117.3
- O9-C8-C10: 120.3

**CNc1nc(F)c(C#Cc2cccc(N(C)CB(O)O)c2)nc1Br**

bond: length (Å)
- C1-N2: 1.447
- N2-C3: 1.344
- C3:N4: 1.335
- N4:C5: 1.311
- C5-F6: 1.325
- C5:C7: 1.391
- C7-C8: 1.419
- C8#C9: 1.211
- C9-C10: 1.427
- C10:C11: 1.397
- C11:C12: 1.386
- C12:C13: 1.389
- C13:C14: 1.405
- C14-N15: 1.397
- N15-C16: 1.453
- N15-C17: 1.465
- C17-B18: 1.584
- B18-O19: 1.358
- B18-O20: 1.360
- C14:C21: 1.402
- C7:N22: 1.352
- N22:C23: 1.298
- C23-Br24: 1.895
- C23:C3: 1.421
- C21:C10: 1.397

angle: value (degrees)
- C1-N2-C3: 121.9
- N2-C3-N4: 118.5
- N2-C3-C23: 122.9
- N4-C3-C23: 118.6
- C3-N4-C5: 117.1
- N4-C5-F6: 115.8
- N4-C5-C7: 125.1
- F6-C5-C7: 119.1
- C5-C7-C8: 122.5
- C5-C7-N22: 117.5
- C8-C7-N22: 120.0
- C7-C8-C9: 178.7
- C8-C9-C10: 179.7
- C9-C10-C11: 120.2